## Conformers of FCCC[C@@H](Br)Oc1ccccc1 (computed, isolated molecules, atoms numbered as in the SMILES, hydrogens last, ±0.1 kcal/mol)

{"conformer": "1", "shape": "F1-C2-C3-C4 62°; C2-C3-C4-C5 -177°; C3-C4-C5-Br6 176°; C4-C5-O7-C8 162°; C5-O7-C8-C9 6°", "energy_above_the_lowest_kcal_per_mol": 0.00}
{"conformer": "2", "shape": "F1-C2-C3-C4 -54°; C2-C3-C4-C5 -52°; C3-C4-C5-Br6 -177°; C4-C5-O7-C8 160°; C5-O7-C8-C9 -169°", "energy_above_the_lowest_kcal_per_mol": 0.15}
{"conformer": "3", "shape": "F1-C2-C3-C4 -60°; C2-C3-C4-C5 -175°; C3-C4-C5-Br6 -65°; C4-C5-O7-C8 161°; C5-O7-C8-C9 -173°", "energy_above_the_lowest_kcal_per_mol": 0.17}
{"conformer": "4", "shape": "F1-C2-C3-C4 67°; C2-C3-C4-C5 -73°; C3-C4-C5-Br6 178°; C4-C5-O7-C8 165°; C5-O7-C8-C9 -65°", "energy_above_the_lowest_kcal_per_mol": 0.49}
{"conformer": "5", "shape": "F1-C2-C3-C4 60°; C2-C3-C4-C5 81°; C3-C4-C5-Br6 172°; C4-C5-O7-C8 162°; C5-O7-C8-C9 6°", "energy_above_the_lowest_kcal_per_mol": 1.20}